Bond lengths and angles, calculated (gas phase, atoms numbered as in the SMILES, hydrogens last)

CP(C)(=O)[C@@H]1CCC[C@@H](C(N)=O)C1:

{"bond": "C1-P2", "length_angstrom": 1.804}
{"bond": "P2-C3", "length_angstrom": 1.803}
{"bond": "P2=O4", "length_angstrom": 1.481}
{"bond": "P2-C5", "length_angstrom": 1.824}
{"bond": "C5-C6", "length_angstrom": 1.535}
{"bond": "C6-C7", "length_angstrom": 1.525}
{"bond": "C7-C8", "length_angstrom": 1.524}
{"bond": "C8-C9", "length_angstrom": 1.531}
{"bond": "C9-C10", "length_angstrom": 1.514}
{"bond": "C10-N11", "length_angstrom": 1.359}
{"bond": "C10=O12", "length_angstrom": 1.218}
{"bond": "C9-C13", "length_angstrom": 1.530}
{"bond": "C13-C5", "length_angstrom": 1.536}
{"bond": "C1-H14", "length_angstrom": 1.089}
{"bond": "C1-H15", "length_angstrom": 1.088}
{"bond": "C1-H16", "length_angstrom": 1.089}
{"bond": "C3-H17", "length_angstrom": 1.089}
{"bond": "C3-H18", "length_angstrom": 1.090}
{"bond": "C3-H19", "length_angstrom": 1.088}
{"bond": "C5-H20", "length_angstrom": 1.096}
{"bond": "C6-H21", "length_angstrom": 1.091}
{"bond": "C6-H22", "length_angstrom": 1.094}
{"bond": "C7-H23", "length_angstrom": 1.092}
{"bond": "C7-H24", "length_angstrom": 1.091}
{"bond": "C8-H25", "length_angstrom": 1.091}
{"bond": "C8-H26", "length_angstrom": 1.093}
{"bond": "C9-H27", "length_angstrom": 1.091}
{"bond": "N11-H28", "length_angstrom": 1.003}
{"bond": "N11-H29", "length_angstrom": 1.001}
{"bond": "C13-H30", "length_angstrom": 1.093}
{"bond": "C13-H31", "length_angstrom": 1.092}

{"angle": "C1-P2-C3", "value_degrees": 104.1}
{"angle": "C1-P2-O4", "value_degrees": 113.0}
{"angle": "C1-P2-C5", "value_degrees": 104.3}
{"angle": "C3-P2-O4", "value_degrees": 113.3}
{"angle": "C3-P2-C5", "value_degrees": 105.6}
{"angle": "O4-P2-C5", "value_degrees": 115.5}
{"angle": "P2-C5-C6", "value_degrees": 113.8}
{"angle": "P2-C5-C13", "value_degrees": 111.4}
{"angle": "C6-C5-C13", "value_degrees": 110.2}
{"angle": "C5-C6-C7", "value_degrees": 112.4}
{"angle": "C6-C7-C8", "value_degrees": 110.6}
{"angle": "C7-C8-C9", "value_degrees": 110.8}
{"angle": "C8-C9-C10", "value_degrees": 109.3}
{"angle": "C8-C9-C13", "value_degrees": 110.6}

O=CN(CCCl)Cc1ccc(F)cc1:

{"bond": "O1=C2", "length_angstrom": 1.217}
{"bond": "C2-N3", "length_angstrom": 1.353}
{"bond": "N3-C4", "length_angstrom": 1.450}
{"bond": "C4-C5", "length_angstrom": 1.514}
{"bond": "C5-Cl6", "length_angstrom": 1.789}
{"bond": "N3-C7", "length_angstrom": 1.452}
{"bond": "C7-C8", "length_angstrom": 1.508}
{"bond": "C8:C9", "length_angstrom": 1.391}
{"bond": "C9:C10", "length_angstrom": 1.392}
{"bond": "C10:C11", "length_angstrom": 1.381}
{"bond": "C11-F12", "length_angstrom": 1.342}
{"bond": "C11:C13", "length_angstrom": 1.385}
{"bond": "C13:C14", "length_angstrom": 1.388}
{"bond": "C14:C8", "length_angstrom": 1.395}
{"bond": "C2-H15", "length_angstrom": 1.100}
{"bond": "C4-H16", "length_angstrom": 1.089}
{"bond": "C4-H17", "length_angstrom": 1.091}
{"bond": "C5-H18", "length_angstrom": 1.085}
{"bond": "C5-H19", "length_angstrom": 1.086}
{"bond": "C7-H20", "length_angstrom": 1.091}
{"bond": "C7-H21", "length_angstrom": 1.090}
{"bond": "C9-H22", "length_angstrom": 1.082}
{"bond": "C10-H23", "length_angstrom": 1.080}
{"bond": "C13-H24", "length_angstrom": 1.080}
{"bond": "C14-H25", "length_angstrom": 1.082}

{"angle": "O1-C2-N3", "value_degrees": 124.3}
{"angle": "C2-N3-C4", "value_degrees": 118.2}
{"angle": "C2-N3-C7", "value_degrees": 121.9}
{"angle": "C4-N3-C7", "value_degrees": 119.9}
{"angle": "N3-C4-C5", "value_degrees": 112.9}
{"angle": "C4-C5-Cl6", "value_degrees": 111.4}
{"angle": "N3-C7-C8", "value_degrees": 112.5}
{"angle": "C7-C8-C9", "value_degrees": 120.6}
{"angle": "C7-C8-C14", "value_degrees": 120.4}
{"angle": "C9-C8-C14", "value_degrees": 119.0}
{"angle": "C8-C9-C10", "value_degrees": 121.0}
{"angle": "C9-C10-C11", "value_degrees": 118.3}
{"angle": "C10-C11-F12", "value_degrees": 119.0}
{"angle": "C10-C11-C13", "value_degrees": 122.3}

CSc1cccc(OC[N+](=O)[O-])c1:

{"bond": "C1-S2", "length_angstrom": 1.795}
{"bond": "S2-C3", "length_angstrom": 1.755}
{"bond": "C3:C4", "length_angstrom": 1.402}
{"bond": "C4:C5", "length_angstrom": 1.381}
{"bond": "C5:C6", "length_angstrom": 1.397}
{"bond": "C6:C7", "length_angstrom": 1.385}
{"bond": "C7-O8", "length_angstrom": 1.380}
{"bond": "O8-C9", "length_angstrom": 1.367}
{"bond": "C9-N10", "length_angstrom": 1.523}
{"bond": "N10=O11", "length_angstrom": 1.221}
{"bond": "N10-O12", "length_angstrom": 1.212}
{"bond": "C7:C13", "length_angstrom": 1.393}
{"bond": "C13:C3", "length_angstrom": 1.388}
{"bond": "C1-H14", "length_angstrom": 1.087}
{"bond": "C1-H15", "length_angstrom": 1.087}
{"bond": "C1-H16", "length_angstrom": 1.087}
{"bond": "C4-H17", "length_angstrom": 1.081}
{"bond": "C5-H18", "length_angstrom": 1.081}
{"bond": "C6-H19", "length_angstrom": 1.079}
{"bond": "C9-H20", "length_angstrom": 1.088}
{"bond": "C9-H21", "length_angstrom": 1.085}
{"bond": "C13-H22", "length_angstrom": 1.079}

{"angle": "C1-S2-C3", "value_degrees": 102.7}
{"angle": "S2-C3-C4", "value_degrees": 116.5}
{"angle": "S2-C3-C13", "value_degrees": 124.0}
{"angle": "C4-C3-C13", "value_degrees": 119.5}
{"angle": "C3-C4-C5", "value_degrees": 119.8}
{"angle": "C4-C5-C6", "value_degrees": 121.3}
{"angle": "C5-C6-C7", "value_degrees": 118.1}
{"angle": "C6-C7-O8", "value_degrees": 124.2}
{"angle": "C6-C7-C13", "value_degrees": 121.6}
{"angle": "O8-C7-C13", "value_degrees": 114.1}
{"angle": "C7-O8-C9", "value_degrees": 117.9}
{"angle": "O8-C9-N10", "value_degrees": 112.6}
{"angle": "C9-N10-O11", "value_degrees": 114.4}
{"angle": "C9-N10-O12", "value_degrees": 118.8}

CC(C)C[C@@H](C)C[Si](C)(C)[C@@]1(CO)CNCOC1:

{"bond": "C1-C2", "length_angstrom": 1.524}
{"bond": "C2-C3", "length_angstrom": 1.525}
{"bond": "C2-C4", "length_angstrom": 1.529}
{"bond": "C4-C5", "length_angstrom": 1.530}
{"bond": "C5-C6", "length_angstrom": 1.526}
{"bond": "C5-C7", "length_angstrom": 1.538}
{"bond": "C7-Si8", "length_angstrom": 1.879}
{"bond": "Si8-C9", "length_angstrom": 1.876}
{"bond": "Si8-C10", "length_angstrom": 1.868}
{"bond": "Si8-C11", "length_angstrom": 1.915}
{"bond": "C11-C12", "length_angstrom": 1.524}
{"bond": "C12-O13", "length_angstrom": 1.428}
{"bond": "C11-C14", "length_angstrom": 1.545}
{"bond": "C14-N15", "length_angstrom": 1.462}
{"bond": "N15-C16", "length_angstrom": 1.434}
{"bond": "C16-O17", "length_angstrom": 1.421}
{"bond": "O17-C18", "length_angstrom": 1.422}
{"bond": "C18-C11", "length_angstrom": 1.534}
{"bond": "C1-H19", "length_angstrom": 1.090}
{"bond": "C1-H20", "length_angstrom": 1.092}
{"bond": "C1-H21", "length_angstrom": 1.090}
{"bond": "C2-H22", "length_angstrom": 1.094}
{"bond": "C3-H23", "length_angstrom": 1.089}
{"bond": "C3-H24", "length_angstrom": 1.090}
{"bond": "C3-H25", "length_angstrom": 1.093}
{"bond": "C4-H26", "length_angstrom": 1.094}
{"bond": "C4-H27", "length_angstrom": 1.096}
{"bond": "C5-H28", "length_angstrom": 1.094}
{"bond": "C6-H29", "length_angstrom": 1.090}
{"bond": "C6-H30", "length_angstrom": 1.092}
{"bond": "C6-H31", "length_angstrom": 1.091}
{"bond": "C7-H32", "length_angstrom": 1.096}
{"bond": "C7-H33", "length_angstrom": 1.095}
{"bond": "C9-H34", "length_angstrom": 1.090}
{"bond": "C9-H35", "length_angstrom": 1.092}
{"bond": "C9-H36", "length_angstrom": 1.092}
{"bond": "C10-H37", "length_angstrom": 1.092}
{"bond": "C10-H38", "length_angstrom": 1.091}
{"bond": "C10-H39", "length_angstrom": 1.089}
{"bond": "C12-H40", "length_angstrom": 1.093}
{"bond": "C12-H41", "length_angstrom": 1.095}
{"bond": "O13-H42", "length_angstrom": 0.958}
{"bond": "C14-H43", "length_angstrom": 1.095}
{"bond": "C14-H44", "length_angstrom": 1.088}
{"bond": "N15-H45", "length_angstrom": 1.011}
{"bond": "C16-H46", "length_angstrom": 1.097}
{"bond": "C16-H47", "length_angstrom": 1.086}
{"bond": "C18-H48", "length_angstrom": 1.090}
{"bond": "C18-H49", "length_angstrom": 1.097}

{"angle": "C1-C2-C3", "value_degrees": 110.1}
{"angle": "C1-C2-C4", "value_degrees": 109.6}
{"angle": "C3-C2-C4", "value_degrees": 111.9}
{"angle": "C2-C4-C5", "value_degrees": 116.4}
{"angle": "C4-C5-C6", "value_degrees": 111.0}
{"angle": "C4-C5-C7", "value_degrees": 110.4}
{"angle": "C6-C5-C7", "value_degrees": 110.6}
{"angle": "C5-C7-Si8", "value_degrees": 118.4}
{"angle": "C7-Si8-C9", "value_degrees": 112.7}
{"angle": "C7-Si8-C10", "value_degrees": 107.9}
{"angle": "C7-Si8-C11", "value_degrees": 110.1}
{"angle": "C9-Si8-C10", "value_degrees": 107.7}
{"angle": "C9-Si8-C11", "value_degrees": 108.3}
{"angle": "C10-Si8-C11", "value_degrees": 110.1}